H32Si26: pieces of the silicon lattice with hydrogen on every open bond (±0.1 kcal/mol), calculated

isomer,length × width × height (Å),relative energy (kcal/mol)
A,9.9 × 9.9 × 9.9,0.0
B,10.4 × 10.1 × 8.7,2.1
C,11.6 × 10.1 × 7.0,3.2
D,10.5 × 10.1 × 8.8,3.9
E,13.8 × 8.2 × 7.0,5.3
F,13.9 × 8.5 × 6.2,6.5

Isomer A (Å):
58
H32Si26
Si     -1.337      1.355      4.070
Si     -1.331      4.075      1.366
Si     -0.003     -0.002      5.421
Si      0.000      2.714      2.720
Si      0.004      5.423      0.006
Si      1.351     -1.337      4.068
Si      1.369      1.374      1.378
Si      1.356      1.346      6.758
Si      1.352      4.064     -1.329
Si      1.377      4.046      4.059
Si      1.355      6.754      1.367
Si      2.706     -0.006      2.708
Si      2.708      2.708      0.003
Si      2.714      2.701      5.426
Si      2.713      5.418      2.717
Si      4.073     -1.336      1.358
Si      4.064      1.351     -1.329
Si      4.046      1.365      4.047
Si      4.048      4.044      1.378
Si      4.069      4.056      6.761
Si      4.069      6.751      4.073
Si      5.424      0.003      0.005
Si      5.422      2.707      2.716
Si      5.421      5.415      5.429
Si      6.758      1.353      1.363
Si      6.754      4.061      4.074
H      -2.204      0.519      3.206
H      -2.207      2.213      4.910
H      -2.211      3.220      0.533
H      -2.189      4.923      2.228
H      -0.859     -0.862      6.278
H      -0.855      6.282     -0.849
H       0.511     -2.209      3.211
H       2.211     -2.204      4.910
H       0.502      0.522      0.520
H       0.521      2.206      7.630
H       2.213      0.500      7.622
H       0.507      3.202     -2.191
H       2.209      4.897     -2.206
H       0.523      4.906      4.923
H       0.509      7.612      2.232
H       2.211      7.634      0.536
H       3.225     -2.215      0.518
H       4.914     -2.194      2.227
H       3.205      0.505     -2.191
H       4.897      2.209     -2.205
H       4.905      0.503      4.904
H       4.907      4.904      0.519
H       3.207      4.892      7.631
H       4.912      3.199      7.628
H       3.209      7.620      4.911
H       4.910      7.620      3.216
H       6.283     -0.852     -0.855
H       6.277      6.272      6.290
H       7.618      0.508      2.227
H       7.636      2.209      0.530
H       7.624      3.201      4.912
H       7.623      4.900      3.214

Molecules with the same frame of different elements

molecule: Ge11Si11H28, Ge22H28, C22H28, H28Si22, C11H28Si11
mean bond, hydrogen included (Å): 1.95, 1.99, 1.32, 1.92, 1.59
length (Å): 12.2, 12.4, 8.1, 12.0, 10.2